## Isomers (calculated, isolated molecules, 298.15 K, ±1.2 kJ/mol)

### C13H17F3N2O5S

isomer	relative enthalpy (kJ/mol)
CS(=O)(=O)[C@H]1COC[C@]2(OC(F)(F)F)[C@H](CCc3cnno3)C[C@H]12	0.0
CS(=O)(=O)[C@H]1COC[C@@]2(OC(F)(F)F)[C@H](CCc3cnno3)C[C@@H]12	3.9
CS(=O)(=O)[C@H]1COC[C@]2(OC(F)(F)F)[C@@H](CCc3cnno3)C[C@@H]12	62.4
CS(=O)(=O)[C@H]1COC[C@]2(OC(F)(F)F)[C@H](CCc3cnno3)C[C@@H]12	65.5

### C11H18O

isomer	relative enthalpy (kJ/mol)
C=C/C=C\O[C@H](C=C)C(C)(C)C	0.0
C=C/C=C/O[C@H](C=C)C(C)(C)C	0.3